# Calculated deprotonation enthalpies (gas phase, 298.15 K, ±0.02 eV)

## CC(=O)N1CCC(CN)C1

ion formed	atom	deprotonation enthalpy (eV)
[CH2-]C(=O)N1CCC(CN)C1	C	16.328
CC(=O)N1CCC(C[NH-])C1	N	16.711

## CC(=O)N1CCC(CO)C1

ion formed	atom	deprotonation enthalpy (eV)
CC(=O)N1CCC(C[O-])C1	O	15.803
[CH2-]C(=O)N1CCC(CO)C1	C	16.051

## CC(=O)N1CCC(Cc2ccccc2)C1

ion formed	atom	deprotonation enthalpy (eV)
[CH2-]C(=O)N1CCC(Cc2ccccc2)C1	C	16.158

## CC(=O)N1CCC(F)C1

ion formed	atom	deprotonation enthalpy (eV)
[CH2-]C(=O)N1CCC(F)C1	C	16.241